Computed conformers (isolated molecules, atoms numbered as in the SMILES, hydrogens last, ±0.004 eV):

**CO/C=C(/O)CN**

conformer: shape | ΔE (eV)
- 1: C1-O2-C3-C4 142°; C3-C4-O5-H12 161°; C3-C4-C6-N7 -143°; C4-C6-N7-H15 80°; hydrogen bond O5-H···N7 2.07 Å | 0.000
- 2: C1-O2-C3-C4 -133°; C3-C4-O5-H12 3°; C3-C4-C6-N7 -112°; C4-C6-N7-H15 -55° | 0.127
- 3: C1-O2-C3-C4 -142°; C3-C4-O5-H12 142°; C3-C4-C6-N7 -126°; C4-C6-N7-H15 49° | 0.199

**CC(=O)[C@H]1c2nn[nH]c2CC[C@@H]1Cc1nccnn1**

- 1: C1-C2-C4-C5 83°; C11-C12-C13-C14 173°; C12-C13-C14-N15 -84° | 0.000
- 2: C1-C2-C4-C5 68°; C11-C12-C13-C14 -83°; C12-C13-C14-N15 -84° | 0.032
- 3: C1-C2-C4-C5 54°; C11-C12-C13-C14 57°; C12-C13-C14-N15 73° | 0.034
- 4: C1-C2-C4-C5 82°; C11-C12-C13-C14 171°; C12-C13-C14-N15 89° | 0.063
- 5: C1-C2-C4-C5 82°; C11-C12-C13-C14 -64°; C12-C13-C14-N15 -89° | 0.063

**C=C(C)[C@H]1[C@@H](CN)[C@H](S)[C@H](B(O)OCC)N[C@@]1(N)S**

- 1: C1-C2-C4-C5 -69°; C4-C5-C6-N7 -148°; C5-C6-N7-H29 -68°; C5-C8-S9-H32 -38°; C8-C10-B11-O12 35°; C2 on C4 axial; C6 on C5 equatorial; S9 on C8 equatorial; B11 on C10 axial; N18 on C17 axial; S19 on C17 equatorial | 0.000
- 2: C1-C2-C4-C5 -71°; C4-C5-C6-N7 -154°; C5-C6-N7-H29 66°; C5-C8-S9-H32 22°; C8-C10-B11-O12 15°; C2 on C4 axial; C6 on C5 equatorial; S9 on C8 equatorial; B11 on C10 axial; N18 on C17 axial; S19 on C17 equatorial | 0.013
- 3: C1-C2-C4-C5 -115°; C4-C5-C6-N7 -69°; C5-C6-N7-H29 -58°; C5-C8-S9-H32 86°; C8-C10-B11-O12 -111°; C2 on C4 equatorial; C6 on C5 axial; S9 on C8 axial; B11 on C10 equatorial; N18 on C17 equatorial; S19 on C17 axial | 0.070
- 4: C1-C2-C4-C5 113°; C4-C5-C6-N7 85°; C5-C6-N7-H29 94°; C5-C8-S9-H32 152°; C8-C10-B11-O12 142°; C2 on C4 axial; C6 on C5 equatorial; S9 on C8 equatorial; B11 on C10 axial; N18 on C17 axial; S19 on C17 equatorial; hydrogen bond N18-H···O13 2.06 Å | 0.283

**C=C(C)[C@H]1[C@@H](CN)[C@H](S)[C@@H](B(O)OCC)N[C@]1(N)S**

- 1: C1-C2-C4-C5 117°; C4-C5-C6-N7 84°; C5-C6-N7-H29 -76°; C5-C8-S9-H32 80°; C8-C10-B11-O12 -29°; C2 on C4 axial; C6 on C5 equatorial; S9 on C8 equatorial; B11 on C10 equatorial; N18 on C17 equatorial; S19 on C17 axial | 0.000
- 2: C1-C2-C4-C5 -78°; C4-C5-C6-N7 79°; C5-C6-N7-H29 75°; C5-C8-S9-H32 82°; C8-C10-B11-O12 -32°; C2 on C4 axial; C6 on C5 equatorial; S9 on C8 equatorial; B11 on C10 equatorial; N18 on C17 equatorial; S19 on C17 axial | 0.224
- 3: C1-C2-C4-C5 -75°; C4-C5-C6-N7 74°; C5-C6-N7-H29 67°; C5-C8-S9-H32 -65°; C8-C10-B11-O12 64°; C2 on C4 axial; C6 on C5 equatorial; S9 on C8 equatorial; B11 on C10 equatorial; N18 on C17 equatorial; S19 on C17 axial | 0.319

**CC[C@H](Cl)CCc1ccc(Cl)cc1**

- 1: C1-C2-C3-Cl4 -63°; C2-C3-C5-C6 -176°; C3-C5-C6-C7 59°; C5-C6-C7-C8 -101° | 0.000
- 2: C1-C2-C3-Cl4 -171°; C2-C3-C5-C6 -178°; C3-C5-C6-C7 59°; C5-C6-C7-C8 -103° | 0.027
- 3: C1-C2-C3-Cl4 67°; C2-C3-C5-C6 -173°; C3-C5-C6-C7 60°; C5-C6-C7-C8 -104° | 0.030
- 4: C1-C2-C3-Cl4 -63°; C2-C3-C5-C6 -175°; C3-C5-C6-C7 176°; C5-C6-C7-C8 87° | 0.044
- 5: C1-C2-C3-Cl4 65°; C2-C3-C5-C6 -170°; C3-C5-C6-C7 176°; C5-C6-C7-C8 -92° | 0.069

**CCOCC(=O)N(C)COc1cnc[nH]1**

- 1: C1-C2-O3-C4 -179°; C2-O3-C4-C5 68°; O3-C4-C5-O6 -129°; C4-C5-N7-C8 3°; C5-N7-C9-O10 118° | 0.000
- 2: C1-C2-O3-C4 179°; C2-O3-C4-C5 66°; O3-C4-C5-O6 -124°; C4-C5-N7-C8 1°; C5-N7-C9-O10 -122° | 0.072
- 3: C1-C2-O3-C4 -179°; C2-O3-C4-C5 179°; O3-C4-C5-O6 2°; C4-C5-N7-C8 8°; C5-N7-C9-O10 -109°; hydrogen bond N15-H···O6 1.95 Å | 0.097
- 4: C1-C2-O3-C4 -82°; C2-O3-C4-C5 -76°; O3-C4-C5-O6 2°; C4-C5-N7-C8 8°; C5-N7-C9-O10 -111°; hydrogen bond N15-H···O6 1.86 Å | 0.105
- 5: C1-C2-O3-C4 -178°; C2-O3-C4-C5 77°; O3-C4-C5-O6 -1°; C4-C5-N7-C8 -172°; C5-N7-C9-O10 -79° | 0.126